Calculated electron affinities of radicals (isolated molecules, 298.15 K, ±1.9 kJ/mol):

{"radical": "FC(F)C1CCO[N]1", "anion": "FC(F)C1CCO[N-]1", "electron_affinity_kj_per_mol": 79}
{"radical": "FC(F)C1CC[N]C1", "anion": "FC(F)C1CC[N-]C1", "electron_affinity_kj_per_mol": 106}
{"radical": "FC(F)C1CCC[N]1", "anion": "FC(F)C1CCC[N-]1", "electron_affinity_kj_per_mol": 112}
{"radical": "FC(F)C1[N]CCC1COc1nnns1", "anion": "FC(F)C1[N-]CCC1COc1nnns1", "electron_affinity_kj_per_mol": 156}